**Conformers (calculated, isolated molecules, atoms numbered as in the SMILES, hydrogens last, ±0.004 eV)**

**C=CO[C@@H](C#N)/C=C/F**

{"conformer": "1", "shape": "C1-C2-O3-C4 -2°; C2-O3-C4-C5 71°; O3-C4-C7-C8 119°", "energy_above_the_lowest_ev": 0.000}
{"conformer": "2", "shape": "C1-C2-O3-C4 -1°; C2-O3-C4-C5 159°; O3-C4-C7-C8 127°", "energy_above_the_lowest_ev": 0.066}
{"conformer": "3", "shape": "C1-C2-O3-C4 4°; C2-O3-C4-C5 -63°; O3-C4-C7-C8 -136°", "energy_above_the_lowest_ev": 0.070}
{"conformer": "4", "shape": "C1-C2-O3-C4 9°; C2-O3-C4-C5 154°; O3-C4-C7-C8 -4°", "energy_above_the_lowest_ev": 0.079}
{"conformer": "5", "shape": "C1-C2-O3-C4 -152°; C2-O3-C4-C5 -59°; O3-C4-C7-C8 111°", "energy_above_the_lowest_ev": 0.091}

**C=C[C@@H](S/C=C\CF)C(=O)O**

{"conformer": "1", "shape": "C1-C2-C3-S4 111°; C2-C3-S4-C5 58°; C3-S4-C5-C6 -146°; C5-C6-C7-F8 141°; C2-C3-C9-O10 -37°", "energy_above_the_lowest_ev": 0.000}
{"conformer": "2", "shape": "C1-C2-C3-S4 -117°; C2-C3-S4-C5 63°; C3-S4-C5-C6 153°; C5-C6-C7-F8 -140°; C2-C3-C9-O10 -46°", "energy_above_the_lowest_ev": 0.015}
{"conformer": "3", "shape": "C1-C2-C3-S4 113°; C2-C3-S4-C5 176°; C3-S4-C5-C6 -150°; C5-C6-C7-F8 138°; C2-C3-C9-O10 139°", "energy_above_the_lowest_ev": 0.027}
{"conformer": "4", "shape": "C1-C2-C3-S4 110°; C2-C3-S4-C5 70°; C3-S4-C5-C6 157°; C5-C6-C7-F8 -140°; C2-C3-C9-O10 -32°", "energy_above_the_lowest_ev": 0.035}
{"conformer": "5", "shape": "C1-C2-C3-S4 112°; C2-C3-S4-C5 -70°; C3-S4-C5-C6 -146°; C5-C6-C7-F8 139°; C2-C3-C9-O10 -43°", "energy_above_the_lowest_ev": 0.039}

**O=C(NCCO)NCC1CC1**

{"conformer": "1", "shape": "O1-C2-N3-C4 -15°; C2-N3-C4-C5 77°; N3-C4-C5-O6 -82°; C4-C5-O6-H17 37°; O1-C2-N7-C8 -8°; hydrogen bond O6-H···O1 1.84 Å", "energy_above_the_lowest_ev": 0.000}
{"conformer": "2", "shape": "O1-C2-N3-C4 13°; C2-N3-C4-C5 -169°; N3-C4-C5-O6 -59°; C4-C5-O6-H17 177°; O1-C2-N7-C8 12°", "energy_above_the_lowest_ev": 0.010}
{"conformer": "3", "shape": "O1-C2-N3-C4 -12°; C2-N3-C4-C5 -180°; N3-C4-C5-O6 57°; C4-C5-O6-H17 70°; O1-C2-N7-C8 -11°", "energy_above_the_lowest_ev": 0.023}
{"conformer": "4", "shape": "O1-C2-N3-C4 156°; C2-N3-C4-C5 101°; N3-C4-C5-O6 -71°; C4-C5-O6-H17 166°; O1-C2-N7-C8 8°; hydrogen bond N7-H···O6 2.02 Å", "energy_above_the_lowest_ev": 0.025}
{"conformer": "5", "shape": "O1-C2-N3-C4 13°; C2-N3-C4-C5 77°; N3-C4-C5-O6 61°; C4-C5-O6-H17 -170°; O1-C2-N7-C8 168°", "energy_above_the_lowest_ev": 0.051}

**O=CCOC(=O)NCC1CC1**

{"conformer": "1", "shape": "O1-C2-C3-O4 -1°; C2-C3-O4-C5 -74°; C3-O4-C5-O6 -9°; O4-C5-N7-C8 -169°; C5-N7-C8-C9 90°", "energy_above_the_lowest_ev": 0.000}
{"conformer": "2", "shape": "O1-C2-C3-O4 1°; C2-C3-O4-C5 73°; C3-O4-C5-O6 10°; O4-C5-N7-C8 174°; C5-N7-C8-C9 -94°", "energy_above_the_lowest_ev": 0.018}
{"conformer": "3", "shape": "O1-C2-C3-O4 -1°; C2-C3-O4-C5 -75°; C3-O4-C5-O6 -9°; O4-C5-N7-C8 171°; C5-N7-C8-C9 -92°", "energy_above_the_lowest_ev": 0.027}
{"conformer": "4", "shape": "O1-C2-C3-O4 0°; C2-C3-O4-C5 76°; C3-O4-C5-O6 9°; O4-C5-N7-C8 177°; C5-N7-C8-C9 100°", "energy_above_the_lowest_ev": 0.049}
{"conformer": "5", "shape": "O1-C2-C3-O4 4°; C2-C3-O4-C5 77°; C3-O4-C5-O6 5°; O4-C5-N7-C8 17°; C5-N7-C8-C9 91°", "energy_above_the_lowest_ev": 0.070}

**CNc1cccc2c1[C@@H](S(=O)(=O)Nc1nccnc1OC)CC2**

{"conformer": "1", "shape": "C1-N2-C3-C4 11°; C8-C9-S10-O11 72°; C9-S10-N13-C14 79°; S10-N13-C14-N15 -31°; N18-C19-O20-C21 1°; hydrogen bond N2-H···O12 2.06 Å", "energy_above_the_lowest_ev": 0.000}
{"conformer": "2", "shape": "C1-N2-C3-C4 11°; C8-C9-S10-O11 74°; C9-S10-N13-C14 110°; S10-N13-C14-N15 125°; N18-C19-O20-C21 -4°; hydrogen bond N2-H···O12 2.05 Å", "energy_above_the_lowest_ev": 0.053}
{"conformer": "3", "shape": "C1-N2-C3-C4 20°; C8-C9-S10-O11 58°; C9-S10-N13-C14 -87°; S10-N13-C14-N15 43°; N18-C19-O20-C21 -1°; hydrogen bond N2-H···N15 2.11 Å", "energy_above_the_lowest_ev": 0.062}
{"conformer": "4", "shape": "C1-N2-C3-C4 17°; C8-C9-S10-O11 58°; C9-S10-N13-C14 -116°; S10-N13-C14-N15 -115°; N18-C19-O20-C21 4°", "energy_above_the_lowest_ev": 0.131}

**NS(=O)(=O)[C@@H]1SCC[C@@H]1CO**

{"conformer": "1", "shape": "H12-N1-S2-O3 -53°; N1-S2-C5-S6 -50°; C8-C9-C10-O11 180°; C9-C10-O11-H22 85°; hydrogen bond O11-H···O4 2.03 Å", "energy_above_the_lowest_ev": 0.000}
{"conformer": "2", "shape": "H12-N1-S2-O3 47°; N1-S2-C5-S6 63°; C8-C9-C10-O11 -55°; C9-C10-O11-H22 -100°; hydrogen bond N1-H···O11 2.21 Å; hydrogen bond O11-H···O4 2.01 Å", "energy_above_the_lowest_ev": 0.060}
{"conformer": "3", "shape": "H12-N1-S2-O3 -105°; N1-S2-C5-S6 64°; C8-C9-C10-O11 177°; C9-C10-O11-H22 84°; hydrogen bond O11-H···O4 2.00 Å", "energy_above_the_lowest_ev": 0.096}
{"conformer": "4", "shape": "H12-N1-S2-O3 43°; N1-S2-C5-S6 -59°; C8-C9-C10-O11 -47°; C9-C10-O11-H22 -82°; hydrogen bond O11-H···O3 2.03 Å", "energy_above_the_lowest_ev": 0.114}
{"conformer": "5", "shape": "H12-N1-S2-O3 174°; N1-S2-C5-S6 -49°; C8-C9-C10-O11 66°; C9-C10-O11-H22 -178°", "energy_above_the_lowest_ev": 0.140}